Calculated geometry (gas phase, Å, at the energy minimum)

O=C[C@@H]1CCC[C@@H](CSc2cnnc3ccccc23)C1, C16H18N2OS:

Rotational constants (GHz): 0.480, 0.225, 0.207

38
O=C[C@@H]1CCC[C@@H](CSc2cnnc3ccccc23)C1 C16H18N2OS
O -1.5630 1.0016 1.8833
C -1.6959 0.0206 2.5735
C -1.9031 -1.3837 2.0577
C -0.9866 -2.3604 2.8017
C 0.4655 -2.2067 2.3618
C 0.5995 -2.3529 0.8503
C -0.2676 -1.3300 0.1256
C -0.1710 -1.4374 -1.3891
S 1.4875 -1.1302 -2.0746
C 1.7870 0.4824 -1.4209
C 2.7601 0.6609 -0.4656
N 3.0552 1.8525 0.1157
N 2.3814 2.9151 -0.2105
C 1.4079 2.8327 -1.1630
C 0.7248 4.0322 -1.4823
C -0.2431 4.0272 -2.4487
C -0.5568 2.8322 -3.1406
C 0.0819 1.6575 -2.8421
C 1.0732 1.6312 -1.8310
C -1.7315 -1.4766 0.5456
H -1.6883 0.1102 3.6773
H -2.9400 -1.6216 2.3258
H -1.3224 -3.3788 2.5938
H -1.0803 -2.2106 3.8798
H 1.0863 -2.9446 2.8709
H 0.8392 -1.2216 2.6592
H 1.6411 -2.2416 0.5470
H 0.2872 -3.3604 0.5506
H 0.0608 -0.3280 0.4166
H -0.4067 -2.4514 -1.7208
H -0.8815 -0.7579 -1.8601
H 3.3509 -0.1734 -0.1147
H 0.9989 4.9274 -0.9436
H -0.7674 4.9388 -2.6970
H -1.3067 2.8521 -3.9188
H -0.1395 0.7490 -3.3839
H -2.3333 -0.7063 0.0614
H -2.1034 -2.4495 0.2095

O=C[C@@H]1CCC[C@H](CSc2cnnc3ccccc23)C1, C16H18N2OS:

Rotational constants (GHz): 0.464, 0.191, 0.174

38
O=C[C@@H]1CCC[C@H](CSc2cnnc3ccccc23)C1 C16H18N2OS
O -3.3789 3.3596 -0.4789
C -3.0925 2.6383 -1.4037
C -2.3271 1.3487 -1.2818
C -3.1493 0.2050 -1.8853
C -2.3873 -1.1117 -1.7896
C -1.9829 -1.4117 -0.3507
C -1.1564 -0.2750 0.2411
C -0.7581 -0.5251 1.6889
S 0.2662 -2.0049 1.9667
C 1.5924 -1.6722 0.8502
C 1.7647 -2.4685 -0.2583
N 2.7355 -2.2861 -1.1905
N 3.5681 -1.2950 -1.0718
C 3.4849 -0.4678 0.0103
C 4.4371 0.5787 0.0879
C 4.4267 1.4301 1.1585
C 3.4773 1.2625 2.1963
C 2.5414 0.2635 2.1395
C 2.5171 -0.6183 1.0313
C -1.9224 1.0445 0.1519
H -3.4090 2.8972 -2.4323
H -1.4271 1.4680 -1.9005
H -4.0915 0.1207 -1.3349
H -3.4019 0.4288 -2.9237
H -2.9956 -1.9248 -2.1867
H -1.4889 -1.0536 -2.4111
H -1.4249 -2.3471 -0.2999
H -2.8823 -1.5457 0.2612
H -0.2396 -0.1728 -0.3523
H -1.6436 -0.7049 2.3024
H -0.2446 0.3466 2.0945
H 1.1027 -3.3009 -0.4504
H 5.1563 0.6662 -0.7134
H 5.1508 2.2293 1.2245
H 3.4993 1.9289 3.0469
H 1.8325 0.1168 2.9419
H -2.8244 0.9881 0.7690
H -1.3244 1.8647 0.5526

O=C[C@@H]1CCC[C@@](Cl)(/C=N/O)S1, C7H10ClNO2S:

Rotational constants (GHz): 0.952, 0.512, 0.435

22
O=C[C@@H]1CCC[C@@](Cl)(/C=N/O)S1 C7H10ClNO2S
O -1.7497 -1.6941 3.0226
C -1.9825 -0.9400 2.1125
C -0.9565 -0.5408 1.0770
C 0.4221 -1.1189 1.3203
C 1.3750 -0.7790 0.1809
C 1.5431 0.7219 -0.0593
C 0.2447 1.4774 -0.3104
Cl 0.5975 3.2424 -0.3341
C -0.4555 1.1880 -1.5993
N 0.0157 0.3224 -2.4038
O -0.7999 0.2128 -3.5327
S -0.9339 1.2820 1.0662
H -2.9844 -0.4960 1.9788
H -1.3514 -0.8616 0.1048
H 0.7965 -0.7383 2.2720
H 0.3346 -2.2017 1.4212
H 2.3604 -1.1901 0.4017
H 1.0304 -1.2547 -0.7367
H 2.0061 1.1853 0.8123
H 2.1967 0.8886 -0.9160
H -1.3680 1.7367 -1.8148
H -0.3407 -0.4423 -4.0631

O=C[C@@H]1CCC[C@](Cl)(/C=N\O)S1, C7H10ClNO2S:

Rotational constants (GHz): 1.035, 0.539, 0.472

22
O=C[C@@H]1CCC[C@](Cl)(/C=N\O)S1 C7H10ClNO2S
O -1.2703 3.5854 0.6934
C -1.6113 2.6518 0.0120
C -1.1947 1.2248 0.2828
C -0.2200 1.0834 1.4349
C 0.1056 -0.3776 1.7211
C 0.7337 -1.0970 0.5332
C -0.1300 -1.0826 -0.7295
Cl -1.6683 -1.9828 -0.3659
C 0.4991 -1.8170 -1.8940
N 1.6232 -1.6102 -2.4617
O 2.3398 -0.5486 -1.9159
S -0.5180 0.5968 -1.2846
H -2.2710 2.7929 -0.8618
H -2.1134 0.6569 0.4724
H -0.6602 1.5490 2.3178
H 0.6869 1.6421 1.1976
H 0.8010 -0.4357 2.5588
H -0.8019 -0.9009 2.0273
H 1.6812 -0.6301 0.2703
H 0.9294 -2.1400 0.7874
H -0.0634 -2.6339 -2.3239
H 3.1225 -0.5265 -2.4717

O=C[C@@H]1CCC[C@@](F)([C@H](F)Cn2cnnc2Cl)CC1, C12H16ClF2N3O:

Rotational constants (GHz): 0.921, 0.147, 0.138

35
O=C[C@@H]1CCC[C@@](F)([C@H](F)Cn2cnnc2Cl)CC1 C12H16ClF2N3O
O -2.2880 -4.0187 2.3159
C -1.1572 -3.6318 2.4799
C -0.7141 -2.1891 2.4074
C -1.8707 -1.2539 2.0679
C -2.1250 -1.0808 0.5707
C -1.3106 0.0482 -0.0576
C 0.1867 -0.1736 -0.1848
F 0.3963 -1.1003 -1.2215
C 0.9095 1.0862 -0.6697
F 0.8412 2.0490 0.3294
C 0.3441 1.6864 -1.9408
N 1.2065 2.7319 -2.4504
C 1.1832 4.0663 -2.1654
N 2.1617 4.6924 -2.7593
N 2.8861 3.7480 -3.4679
C 2.2975 2.6078 -3.2582
Cl 2.7771 1.1068 -3.8908
C 0.9004 -0.7130 1.0489
C 0.4776 -2.1276 1.4413
H -0.3459 -4.3559 2.6847
H -0.3409 -1.9464 3.4095
H -1.6842 -0.2726 2.5096
H -2.7665 -1.6496 2.5443
H -1.9548 -2.0178 0.0376
H -3.1769 -0.8383 0.4202
H -1.6915 0.2421 -1.0619
H -1.4606 0.9601 0.5266
H 1.9633 0.8432 -0.8193
H 0.2432 0.9114 -2.6973
H -0.6325 2.1243 -1.7482
H 0.4420 4.5152 -1.5280
H 1.9666 -0.7146 0.8159
H 0.7581 -0.0131 1.8735
H 0.2533 -2.6892 0.5327
H 1.3253 -2.6329 1.9053

O=C[C@@H]1CCC[C@@H](/N=N/[C@H]2CC[C@@H](C(F)F)C2)O1, C12H18F2N2O2:

Rotational constants (GHz): 0.673, 0.224, 0.194

36
O=C[C@@H]1CCC[C@@H](/N=N/[C@H]2CC[C@@H](C(F)F)C2)O1 C12H18F2N2O2
O 2.4666 -3.8349 -1.9840
C 1.9014 -3.1300 -1.1861
C 0.5385 -2.4961 -1.4193
C 0.2095 -2.2961 -2.8887
C 1.0394 -1.1598 -3.4736
C 0.9059 0.0815 -2.5992
C 1.2583 -0.2717 -1.1638
N 1.1713 0.9402 -0.3533
N 0.2484 0.9312 0.4686
C 0.1593 2.1633 1.2557
C -1.2175 2.7750 1.0048
C -2.1831 1.8515 1.7581
C -1.3633 1.2552 2.9273
C -1.4371 -0.2495 2.9150
F -0.7235 -0.7657 3.9566
F -2.7294 -0.6470 3.0982
C 0.0801 1.7575 2.7262
O 0.4335 -1.2982 -0.6617
H 2.3361 -2.9163 -0.1921
H -0.1835 -3.1769 -0.9599
H -0.8523 -2.0595 -2.9685
H 0.3931 -3.2295 -3.4187
H 2.0884 -1.4611 -3.5230
H 0.7216 -0.9441 -4.4927
H -0.1236 0.4477 -2.6057
H 1.5557 0.8867 -2.9398
H 2.3135 -0.5738 -1.1090
H 0.9930 2.8251 1.0167
H -1.2253 3.7777 1.4343
H -1.4475 2.8622 -0.0560
H -2.5215 1.0511 1.1010
H -3.0685 2.3761 2.1083
H -1.7535 1.5700 3.8949
H -1.0673 -0.6958 1.9928
H 0.2560 2.6408 3.3392
H 0.8274 1.0133 2.9975